Proton affinity by substituent (calculated, isolated molecules, 298.15 K, ±0.6 kcal/mol)

substituent,molecule,product,proton affinity (kcal/mol)
benzyl,CC1CN(Cc2ccccc2)CCO1,CC1CN(Cc2ccccc2)CC[OH+]1,200.7
tert-butyl,CC1CN(C(C)(C)C)CCO1,CC1CN(C(C)(C)C)CC[OH+]1,201.9
nitro,CC1CN([N+](=O)[O-])CCO1,CC1CN([N+](=O)[O-])CC[OH+]1,186.8
hydroxymethyl,CC1CN(CO)CCO1,CC1CN(CO)CC[OH+]1,200.7
cyano,CC1CN(C#N)CCO1,CC1CN(C#N)CC[OH+]1,185.6
carbamoyl,CC1CN(C(N)=O)CCO1,CC1CN(C(N)=O)CC[OH+]1,196.6
amino,CC1CN(N)CCO1,CC1CN(N)CC[OH+]1,197.3
phenyl,CC1CN(c2ccccc2)CCO1,CC1CN(c2ccccc2)CC[OH+]1,198.2
cyclopropyl,CC1CN(C2CC2)CCO1,CC1CN(C2CC2)CC[OH+]1,200.0
chloro,CC1CN(Cl)CCO1,CC1CN(Cl)CC[OH+]1,191.8
mercapto,CC1CN(S)CCO1,CC1CN(S)CC[OH+]1,192.9
aminomethyl,CC1CN(CN)CCO1,CC1CN(CN)CC[OH+]1,201.4